Acidities (calculated, gas phase, 298.15 K, ±2 kJ/mol)

COC(=O)c1ccc([N+](=O)[O-])c(NC(C)=O)c1:

ion formed: atom | deprotonation enthalpy (kJ/mol)
- COC(=O)c1ccc([N+](=O)[O-])c([N-]C(C)=O)c1: N | 1421
- [CH2-]C(=O)Nc1cc(C(=O)OC)ccc1[N+](=O)[O-]: C | 1477

COc1cc(Br)ccc1NC(C)=O:

- COc1cc(Br)ccc1[N-]C(C)=O: N | 1461
- [CH2-]C(=O)Nc1ccc(Br)cc1OC: C | 1529

COc1cc(CN)ccc1S:

- COc1cc(CN)ccc1[S-]: S | 1422
- COc1cc(C[NH-])ccc1S: N | 1614

COc1cc(N)ccc1C=O:

- COc1cc([NH-])ccc1C=O: N | 1460

COc1cc(OC(C)=O)ccc1OC(C)=O:

- [CH2-]C(=O)Oc1ccc(OC(C)=O)c(OC)c1: C | 1504
- [CH2-]C(=O)Oc1ccc(OC(C)=O)cc1OC: C | 1507

COc1cc(S)ccc1OC(C)=O:

- COc1cc([S-])ccc1OC(C)=O: S | 1403
- [CH2-]C(=O)Oc1ccc(S)cc1OC: C | 1515

COc1ccc(C(C)C)cc1NC(C)=O:

- COc1ccc(C(C)C)cc1[N-]C(C)=O: N | 1483
- [CH2-]C(=O)Nc1cc(C(C)C)ccc1OC: C | 1546

COc1ccc(N)c(N(C)C)c1:

- COc1ccc([NH-])c(N(C)C)c1: N | 1551

COc1ccc(S)cc1OC(C)=O:

- COc1ccc([S-])cc1OC(C)=O: S | 1405
- [CH2-]C(=O)Oc1cc(S)ccc1OC: C | 1515